Calculated enthalpies of isomers (gas phase, 298.15 K)

C8H12 (±0.8 kJ/mol)

isomer,ΔH relative to the lowest isomer listed (kJ/mol)
C#C/C=C(/C)C(C)C,1
C#C/C=C(\C)C(C)C,0

C16H18N2O2S (±4 kJ/mol)

isomer,ΔH relative to the lowest isomer listed (kJ/mol)
C=Cc1cc(S(=O)(=O)[C@@H]2NC[C@H]3CC[C@H]32)cc2cc[nH]c12,94
O=S(=O)(c1cnc2ccccc2n1)[C@@H]1CC[C@@H]2CC[C@@H]2C1,52
C=Cc1csc(N(CN)C(=O)c2ccccc2CCO)c1,10
N#C[C@@H]1CCC[C@H]2OCSC[C@@H](C(=O)c3ccccn3)[C@H]12,0

C14H19ClN4O3S (±1.4 kJ/mol)

isomer,ΔH relative to the lowest isomer listed (kJ/mol)
CO[C@@]12SCNC[C@@]1(C(=O)Oc1ccncc1)C[C@@H](Cl)N[C@H]2N,17
CO[C@@]12SCNC[C@@]1(C(=O)Oc1ccncc1)C[C@H](Cl)N[C@@H]2N,6
CO[C@@]12SCNC[C@@]1(C(=O)Oc1ccncc1)C[C@@H](Cl)N[C@@H]2N,4
CO[C@@]12SCNC[C@@]1(C(=O)Oc1ccncc1)C[C@H](Cl)N[C@H]2N,0

C14H13ClN2O (±1.2 kJ/mol)

isomer,ΔH relative to the lowest isomer listed (kJ/mol)
Nc1ccc(C/C(=N/O)c2ccc(Cl)cc2)cc1,8
Nc1ccc(C/C(=N\O)c2ccc(Cl)cc2)cc1,0

C5H11NO (±0.7 kJ/mol)

isomer,ΔH relative to the lowest isomer listed (kJ/mol)
CCC/C(O)=N/C,5
CCC/C(O)=N\C,0

C5H15O2PSi (±1.7 kJ/mol)

isomer,ΔH relative to the lowest isomer listed (kJ/mol)
CO[C@@](O)([SiH3])CP(C)C,23
CP(C)C[C@@H](O)[C@@H](O)[SiH3],0